Conformers of O=S(=O)(Nc1ncccn1)c1cnsc1, computed (isolated molecules, atoms numbered as in the SMILES, hydrogens last, ±0.4 kJ/mol)

| conformer | shape | energy above the lowest (kJ/mol) |
| --- | --- | --- |
| 1 | O1-S2-N4-C5 174°; S2-N4-C5-N6 -166°; O1-S2-C11-C12 26° | 0.00 |
| 2 | O1-S2-N4-C5 -46°; S2-N4-C5-N6 -9°; O1-S2-C11-C12 -158° | 0.04 |
| 3 | O1-S2-N4-C5 -176°; S2-N4-C5-N6 -13°; O1-S2-C11-C12 160° | 0.21 |
| 4 | O1-S2-N4-C5 73°; S2-N4-C5-N6 -21°; O1-S2-C11-C12 35° | 26.62 |
| 5 | O1-S2-N4-C5 78°; S2-N4-C5-N6 -22°; O1-S2-C11-C12 -152° | 27.45 |